# Vibrations (computed, gas phase, harmonic)

## CS[C@@]1(C(=O)O)CN[C@H](N(C)CC2CCCCC2)C1, C14H26N2O2S

Frequencies (harmonic, cm-1): 19, 28, 40, 62, 69, 72, 102, 120, 142, 164, 177, 182, 195, 226, 232, 261, 281, 297, 329, 332, 345, 363, 391, 423, 438, 445, 468, 532, 560, 570, 586, 650, 659, 675, 738, 762, 782, 797, 804, 842, 858, 869, 902, 907, 922, 940, 955, 977, 984, 985, 991, 1037, 1043, 1053, 1061, 1068, 1076, 1094, 1115, 1132, 1142, 1160, 1170, 1178, 1206, 1213, 1224, 1230, 1252, 1260, 1285, 1291, 1296, 1301, 1323, 1334, 1346, 1350, 1360, 1373, 1378, 1385, 1387, 1389, 1394, 1403, 1407, 1424, 1447, 1464, 1473, 1485, 1488, 1490, 1492, 1494, 1495, 1498, 1508, 1510, 1518, 1520, 1790, 2906, 2941, 2998, 3002, 3010, 3015, 3017, 3018, 3021, 3032, 3042, 3050, 3060, 3064, 3071, 3072, 3077, 3084, 3089, 3124, 3127, 3134, 3143, 3150, 3588, 3766
Zero-point energy: 1046 kJ/mol
Entropy at 298.15 K (vibrations below 60 cm^-1 counted as 60): 614.4 J/(mol K)
Rotational constants (GHz): 0.850, 0.131, 0.128

## C#C[C@@]12CCCN[C@@]1(/C=N\c1cccc([N+](=O)[O-])c1)O[C@@H](Cl)C2, C16H16ClN3O3

Frequencies (harmonic, cm-1): 19, 28, 41, 58, 77, 93, 110, 133, 157, 163, 176, 206, 223, 258, 262, 318, 343, 368, 375, 397, 407, 424, 435, 442, 479, 488, 499, 541, 548, 584, 598, 642, 646, 651, 668, 682, 692, 712, 741, 760, 804, 808, 817, 837, 852, 863, 899, 902, 923, 926, 936, 943, 973, 982, 998, 1017, 1026, 1032, 1064, 1090, 1103, 1108, 1118, 1133, 1161, 1172, 1183, 1192, 1222, 1243, 1264, 1289, 1302, 1306, 1323, 1338, 1339, 1351, 1356, 1383, 1386, 1388, 1426, 1471, 1474, 1491, 1491, 1505, 1511, 1519, 1589, 1627, 1662, 1712, 2167, 3050, 3051, 3062, 3062, 3094, 3095, 3106, 3112, 3144, 3152, 3198, 3213, 3229, 3240, 3457, 3472
Zero-point energy: 797 kJ/mol
Entropy at 298.15 K (vibrations below 60 cm^-1 counted as 60): 602.4 J/(mol K)
Rotational constants (GHz): 0.459, 0.163, 0.142

## C#C[C@@]12CCCN[C@@]1(/C=N\c1cccc([N+](=O)[O-])c1)O[C@H](Cl)C2, C16H16ClN3O3

Frequencies (harmonic, cm-1): 20, 28, 40, 54, 70, 93, 104, 140, 151, 168, 194, 201, 238, 254, 283, 318, 330, 362, 375, 383, 400, 422, 434, 450, 476, 488, 502, 542, 550, 576, 598, 636, 656, 658, 666, 672, 686, 694, 744, 767, 800, 807, 817, 819, 841, 863, 901, 904, 919, 930, 933, 938, 953, 982, 998, 1015, 1028, 1036, 1060, 1089, 1103, 1106, 1108, 1139, 1153, 1176, 1182, 1191, 1224, 1244, 1272, 1280, 1301, 1305, 1318, 1339, 1343, 1357, 1358, 1383, 1386, 1388, 1430, 1471, 1478, 1491, 1495, 1502, 1508, 1512, 1586, 1627, 1662, 1717, 2164, 3050, 3052, 3053, 3091, 3095, 3104, 3115, 3127, 3141, 3154, 3198, 3215, 3230, 3241, 3456, 3499
Zero-point energy: 797 kJ/mol
Entropy at 298.15 K (vibrations below 60 cm^-1 counted as 60): 603.3 J/(mol K)
Rotational constants (GHz): 0.433, 0.159, 0.134

## C#C[C@@]12CCCN[C@]1(/C=N/c1cccc([N+](=O)[O-])c1)O[C@@H](Cl)C2, C16H16ClN3O3

Frequencies (harmonic, cm-1): 13, 31, 32, 45, 64, 90, 101, 132, 144, 160, 175, 201, 221, 243, 270, 277, 327, 341, 357, 373, 391, 405, 441, 457, 469, 493, 503, 533, 555, 568, 577, 585, 638, 654, 669, 673, 687, 696, 750, 765, 784, 803, 822, 838, 847, 900, 902, 922, 934, 943, 950, 982, 984, 1004, 1013, 1016, 1028, 1059, 1093, 1100, 1113, 1117, 1121, 1138, 1166, 1176, 1177, 1220, 1230, 1246, 1261, 1297, 1302, 1310, 1319, 1330, 1339, 1348, 1372, 1377, 1385, 1393, 1404, 1469, 1476, 1490, 1497, 1502, 1515, 1524, 1592, 1626, 1664, 1705, 2169, 3010, 3039, 3051, 3088, 3088, 3093, 3094, 3103, 3128, 3160, 3198, 3212, 3221, 3240, 3456, 3528
Zero-point energy: 796 kJ/mol
Entropy at 298.15 K (vibrations below 60 cm^-1 counted as 60): 611.5 J/(mol K)
Rotational constants (GHz): 0.397, 0.133, 0.122

## O=S(=O)(CC1CCC1)[C@@H]1CSCCC[C@@H]2CCCC[C@@H]21, C16H28O2S2

Frequencies (harmonic, cm-1): 20, 35, 46, 81, 98, 102, 117, 128, 158, 168, 192, 202, 207, 230, 252, 270, 290, 301, 307, 324, 346, 390, 406, 416, 456, 484, 498, 520, 534, 578, 624, 634, 666, 725, 757, 769, 790, 796, 797, 826, 838, 841, 849, 866, 894, 910, 914, 926, 943, 957, 968, 983, 991, 996, 1020, 1041, 1047, 1063, 1085, 1099, 1101, 1112, 1127, 1139, 1146, 1155, 1161, 1180, 1200, 1206, 1212, 1218, 1238, 1259, 1262, 1264, 1266, 1272, 1273, 1285, 1291, 1301, 1303, 1310, 1318, 1330, 1332, 1354, 1361, 1365, 1372, 1376, 1383, 1390, 1394, 1398, 1416, 1434, 1452, 1464, 1472, 1481, 1483, 1491, 1492, 1497, 1503, 1513, 1516, 1517, 2993, 3014, 3020, 3022, 3026, 3031, 3039, 3044, 3045, 3046, 3049, 3054, 3059, 3067, 3069, 3075, 3075, 3079, 3081, 3088, 3094, 3098, 3101, 3108, 3113, 3120, 3122, 3138
Zero-point energy: 1119 kJ/mol
Entropy at 298.15 K (vibrations below 60 cm^-1 counted as 60): 602.8 J/(mol K)
Rotational constants (GHz): 0.419, 0.218, 0.183

## O=S(=O)(CC1CCC1)[C@@H]1CSCCC[C@H]2CCCC[C@@H]21, C16H28O2S2

Frequencies (harmonic, cm-1): 17, 29, 65, 68, 93, 98, 122, 143, 160, 171, 195, 208, 233, 239, 258, 268, 284, 312, 324, 329, 352, 401, 404, 422, 429, 449, 488, 513, 529, 539, 619, 633, 666, 735, 758, 781, 790, 795, 809, 823, 836, 849, 860, 868, 879, 897, 917, 920, 940, 957, 966, 976, 986, 1002, 1030, 1044, 1051, 1076, 1084, 1098, 1106, 1116, 1132, 1135, 1138, 1157, 1162, 1181, 1199, 1204, 1213, 1229, 1244, 1255, 1260, 1264, 1271, 1272, 1274, 1281, 1290, 1295, 1302, 1308, 1324, 1333, 1342, 1352, 1362, 1370, 1374, 1382, 1388, 1391, 1393, 1400, 1408, 1417, 1453, 1469, 1478, 1482, 1482, 1489, 1492, 1492, 1498, 1506, 1509, 1518, 3004, 3009, 3012, 3017, 3017, 3020, 3026, 3040, 3042, 3048, 3050, 3054, 3055, 3059, 3063, 3067, 3069, 3073, 3074, 3081, 3084, 3096, 3098, 3115, 3119, 3121, 3125, 3139
Zero-point energy: 1118 kJ/mol
Entropy at 298.15 K (vibrations below 60 cm^-1 counted as 60): 601.7 J/(mol K)
Rotational constants (GHz): 0.388, 0.221, 0.190